Proton affinities, calculated (isolated molecules, 298.15 K, ±0.5 kcal/mol):

NC(C(=O)O)C1CO1:

| ion formed | atom | proton affinity (kcal/mol) |
| --- | --- | --- |
| [NH3+]C(C(=O)O)C1CO1 | N | 215.9 |
| NC(C(O)=[OH+])C1CO1 | O | 203.9 |

NC(C(=O)O)[N+](=O)[O-]:

| ion formed | atom | proton affinity (kcal/mol) |
| --- | --- | --- |
| [NH3+]C(C(=O)O)[N+](=O)[O-] | N | 196.0 |
| NC(C(O)=[OH+])[N+](=O)[O-] | O | 186.9 |

NC(CO)C(=O)O:

| ion formed | atom | proton affinity (kcal/mol) |
| --- | --- | --- |
| [NH3+]C(CO)C(=O)O | N | 217.7 |
| NC(CO)C(O)=[OH+] | O | 205.1 |